Relaxed molecules, calculated positions (Å). Atoms in no particular order

F1: at (2.088, 0.354, 3.476)
F2: at (0.339, -0.830, 3.080)
C3: at (-2.644, 0.052, -0.468)
N4: at (2.169, 1.283, 0.976)
N5: at (0.260, -0.075, 0.522)
H6: at (-0.090, -1.977, -2.361)
H7: at (-0.799, -2.147, -0.738)
H8: at (0.806, 2.073, -1.992)
C9: at (0.084, 0.547, -0.655)
C10: at (0.945, 1.565, -1.049)
C11: at (-0.967, -1.777, -1.748)
H12: at (-3.532, -0.423, -0.885)
C13: at (1.986, 1.898, -0.191)
H14: at (-2.897, 1.082, -0.219)
F15: at (2.263, -1.482, 2.364)
H16: at (-2.334, -0.476, 0.433)
P17: at (-1.321, 0.024, -1.739)
C18: at (1.280, 0.336, 1.257)
H19: at (-1.817, -2.294, -2.191)
H20: at (2.694, 2.677, -0.442)
C21: at (1.490, -0.407, 2.568)

SMILES: CP(C)c1ccnc(C(F)(F)F)n1

---

H1: at (-1.185, 0.171, -1.776)
C2: at (-0.243, -1.003, 0.954)
O3: at (-0.574, -3.228, 1.799)
H4: at (-1.262, -1.531, 2.739)
H5: at (0.483, -1.769, 2.797)
H6: at (1.183, 0.036, -1.233)
O7: at (1.599, 2.051, -1.552)
C8: at (0.725, 1.024, -1.139)
H9: at (-0.245, 0.780, 2.214)
F10: at (-1.209, 2.164, -1.893)
F11: at (-0.130, 0.900, -3.308)
H12: at (-0.534, -3.243, 0.834)
H13: at (0.506, 2.349, 0.568)
C14: at (-0.055, 0.435, 1.205)
O15: at (-0.269, -1.497, -0.161)
H16: at (1.756, 1.945, -2.494)
C17: at (-0.402, -1.893, 2.163)
C18: at (0.377, 1.312, 0.289)
C19: at (-0.524, 1.001, -2.007)

SMILES: O=C(/C=C\[C@H](O)C(F)F)CO

---

H1: at (-0.832, 0.487, -1.368)
C2: at (-2.068, -0.171, 0.239)
H3: at (-2.073, -0.338, 1.313)
H4: at (2.528, -1.543, 0.693)
C5: at (2.218, -1.727, -0.332)
F6: at (-3.077, 0.679, -0.076)
C7: at (-0.460, 1.761, 0.328)
H8: at (0.470, 2.133, -0.108)
C9: at (-0.774, 0.411, -0.282)
O10: at (1.383, 0.009, -1.778)
C11: at (1.274, -0.657, -0.785)
H12: at (-1.258, 2.459, 0.090)
O13: at (-0.384, 1.694, 1.740)
F14: at (-2.320, -1.348, -0.384)
O15: at (0.241, -0.531, 0.087)
H16: at (3.078, -1.750, -0.991)
H17: at (0.349, 1.118, 1.967)
H18: at (1.704, -2.687, -0.355)

SMILES: CC(=O)O[C@H](CO)C(F)F